Deprotonation enthalpies of CC#CC=CCOO, calculated (isolated molecules, 298.15 K, from a machine-learned potential, ±0.02 eV)

ion formed: atom | deprotonation enthalpy (eV)
- CC#CC=CCO[O-]: O | 15.884